## Isomers (computed, gas phase, 298.15 K, ±1.3 kJ/mol)

### C6H15N3O

{"isomer": "CC(=O)N[C@@H](N)CN(C)C", "delta_h_relative_to_the_lowest_isomer_listed_kj_per_mol": 0}
{"isomer": "CN(C)CN(C)C(=O)CN", "delta_h_relative_to_the_lowest_isomer_listed_kj_per_mol": 56}
{"isomer": "CN(C)CC(=O)N(C)CN", "delta_h_relative_to_the_lowest_isomer_listed_kj_per_mol": 57}
{"isomer": "CN(C)C/C(=N\\O)N(C)C", "delta_h_relative_to_the_lowest_isomer_listed_kj_per_mol": 249}

### C5H4F3NO4

{"isomer": "O=C1O[C@@H](C(F)(F)F)C[C@@H]1[N+](=O)[O-]", "delta_h_relative_to_the_lowest_isomer_listed_kj_per_mol": 0}
{"isomer": "O=C1O[C@@H](C(F)(F)F)C[C@H]1[N+](=O)[O-]", "delta_h_relative_to_the_lowest_isomer_listed_kj_per_mol": 6}

### C10H17BBrCl2FN4O4Si

{"isomer": "CC(C)([C@@H](Br)[Si@](C)(CF)CCl)n1ncnc1[C@@](Cl)(B(O)O)[N+](=O)[O-]", "delta_h_relative_to_the_lowest_isomer_listed_kj_per_mol": 0}
{"isomer": "CC(C)([C@@H](Br)[Si@](C)(CF)CCl)n1ncnc1[C@](Cl)(B(O)O)[N+](=O)[O-]", "delta_h_relative_to_the_lowest_isomer_listed_kj_per_mol": 3}
{"isomer": "CC(C)([C@@H](Br)[Si@@](C)(CF)CCl)n1ncnc1[C@@](Cl)(B(O)O)[N+](=O)[O-]", "delta_h_relative_to_the_lowest_isomer_listed_kj_per_mol": 4}
{"isomer": "CC(C)([C@@H](Br)[Si@@](C)(CF)CCl)n1ncnc1[C@](Cl)(B(O)O)[N+](=O)[O-]", "delta_h_relative_to_the_lowest_isomer_listed_kj_per_mol": 14}

### C14H17FOSi

{"isomer": "C=C/C=C(\\C(=O)c1ccc(F)cc1)[Si](C)(C)C", "delta_h_relative_to_the_lowest_isomer_listed_kj_per_mol": 0}
{"isomer": "C=C/C=C(/C(=O)c1ccc(F)cc1)[Si](C)(C)C", "delta_h_relative_to_the_lowest_isomer_listed_kj_per_mol": 5}